**Calculated vibrations (gas phase, harmonic)**

**C/C(=C\c1ccc(Cl)cc1)c1ccncc1, C14H12ClN**

Vibrational wavenumbers, cm⁻¹: 32, 38, 55, 87, 117, 171, 199, 236, 245, 301, 337, 351, 386, 416, 428, 444, 480, 521, 571, 602, 642, 677, 700, 729, 755, 787, 821, 841, 844, 851, 882, 906, 969, 980, 984, 993, 1004, 1009, 1034, 1059, 1090, 1098, 1116, 1122, 1125, 1199, 1230, 1245, 1251, 1296, 1309, 1333, 1353, 1382, 1418, 1431, 1445, 1499, 1501, 1528, 1533, 1594, 1610, 1642, 1644, 1687, 3034, 3100, 3140, 3155, 3171, 3173, 3181, 3201, 3202, 3203, 3214, 3216
Zero-point energy: 6.023 eV
Entropy at 298.15 K (vibrations below 60 cm^-1 counted as 60): 492.2 J/(mol K)
Rotational constants (GHz): 2.005, 0.161, 0.151

**c1ccc(SCc2nnns2)cc1, C8H7N3S2**

Vibrational wavenumbers, cm⁻¹: 22, 37, 49, 110, 130, 224, 284, 305, 355, 405, 417, 494, 540, 605, 623, 659, 690, 704, 712, 719, 749, 761, 859, 890, 936, 939, 991, 1011, 1017, 1045, 1052, 1095, 1121, 1143, 1176, 1197, 1255, 1272, 1284, 1308, 1346, 1451, 1473, 1475, 1514, 1622, 1632, 3080, 3143, 3180, 3188, 3196, 3203, 3212
Zero-point energy: 3.837 eV
Entropy at 298.15 K (vibrations below 60 cm^-1 counted as 60): 445.9 J/(mol K)
Rotational constants (GHz): 1.075, 0.506, 0.408

**COC(=O)c1nc2ccc(C#N)cc2[nH]1, C10H7N3O2**

Vibrational wavenumbers, cm⁻¹: 46, 73, 92, 116, 150, 150, 182, 265, 285, 309, 313, 379, 428, 466, 485, 538, 555, 555, 641, 645, 654, 750, 776, 804, 805, 842, 858, 881, 964, 974, 977, 1036, 1144, 1146, 1185, 1186, 1226, 1252, 1296, 1309, 1350, 1364, 1459, 1476, 1487, 1498, 1506, 1529, 1572, 1615, 1675, 1772, 2280, 3071, 3156, 3192, 3207, 3212, 3222, 3655
Zero-point energy: 4.342 eV
Entropy at 298.15 K (vibrations below 60 cm^-1 counted as 60): 464.3 J/(mol K)
Rotational constants (GHz): 2.425, 0.268, 0.242